Geometry (computed, isolated molecules, Å, at the energy minimum)

C/C=N/C(=O)C[SiH3], C4H9NOSi:

16
C4H9NOSi
N 0.2817 0.0752 -0.6149
H 0.0138 -0.1890 2.6837
C -0.3784 -0.3782 1.6858
H 2.2984 -0.8868 -2.8100
C 1.3654 0.2338 -1.2629
H -0.1932 -1.4138 1.4001
C 0.2830 0.5538 0.7230
H -2.8094 -1.0056 2.7639
C 1.4948 -0.1599 -2.6905
H 0.5627 -0.5796 -3.0564
H 2.2377 0.6786 -0.7767
H 1.7636 0.7133 -3.2861
Si -2.2458 -0.1194 1.7279
O 0.7045 1.6472 1.0238
H -2.8386 -0.4532 0.4220
H -2.5402 1.2836 2.0672

Rotational constants (GHz): 4.444, 1.037, 0.910

C/C=N\C(=O)C[SiH3], C4H9NOSi:

16
C4H9NOSi
C -1.3649 0.1621 0.0828
H 0.5984 -0.1208 1.6713
O -1.8680 0.6138 1.0859
N -1.1190 -1.2140 -0.0834
H 1.6339 0.2162 -1.2586
C 0.7664 -1.1855 1.5345
H 1.0631 2.2820 -2.3519
H 1.7854 -1.3566 1.1860
Si 0.8127 1.4397 -1.1689
H -1.2461 0.4359 -2.0294
H 1.1852 2.1761 0.0532
H -1.5969 1.9081 -1.0892
C -0.2006 -1.7980 0.5722
H -0.1043 -2.8700 0.4118
C -1.0142 0.9884 -1.1187
H 0.6689 -1.6776 2.5023

Rotational constants (GHz): 2.839, 1.630, 1.298

CN(COc1ccccc1)C(=O)CC1CC1, C13H17NO2:

33
C13H17NO2
C -2.6837 2.4281 -1.5384
H -1.9211 0.3367 -1.5303
C -0.1035 -3.8102 0.7153
H -0.2548 -2.2139 -2.2634
C 0.7825 1.5799 -0.1133
H -3.1202 3.1098 -2.2518
H -0.6277 3.0857 -2.0256
C -0.6032 2.1934 -0.0251
H 1.0948 -3.1609 2.3871
H -1.1866 -4.1940 -1.1035
C 0.9340 -1.5830 -0.6039
H -0.1696 0.2176 2.3488
H 1.2759 0.8872 3.1043
H -3.2785 2.2582 -0.6523
C -1.1900 2.4206 -1.3881
H -0.4999 -4.6722 1.2332
N 1.2837 1.0367 1.0410
H 2.8490 0.2404 -0.0268
H -1.2578 1.5342 0.5493
H -0.5373 3.1308 0.5352
C 1.3058 -1.8588 0.7081
H 3.2120 0.5722 1.6892
H -1.7608 1.1788 -3.1364
C 0.0331 -2.4331 -1.2444
H 0.0522 1.9772 2.4558
O 1.4126 1.5691 -1.1580
C 2.4617 0.2129 0.9879
C -0.4890 -3.5436 -0.5964
H 1.3253 -0.7269 -1.1335
O 2.1896 -1.1046 1.4355
C 0.5582 1.0296 2.2994
C 0.7864 -2.9714 1.3689
C -1.8730 1.2736 -2.0678

Rotational constants (GHz): 0.732, 0.397, 0.304

N=CCF, C2H4FN:

8
C2H4FN
C 0.3523 0.3743 0.5896
N 1.3629 0.9439 0.0805
H -1.6443 -0.0371 -0.0609
F -0.3206 -0.5611 -1.4783
H -0.6687 -1.4795 0.2745
H 0.1644 0.4902 1.6562
C -0.6472 -0.4717 -0.1423
H 1.4012 0.7410 -0.9192

Rotational constants (GHz): 18.188, 6.258, 4.796

C=Cc1cc2c(O)c(C)ccc2c(Br)c1SC/C=N/O, C15H14BrNO2S:

34
C15H14BrNO2S
C 2.6330 -0.5382 2.4111
H -1.7920 -1.2371 0.6507
H 1.0407 -2.0757 4.8198
C 0.2354 1.6454 -3.6339
S 0.3165 -0.1776 -3.6335
H -1.9382 3.4481 -0.4916
Br 3.1115 0.1580 -2.0096
H 2.3770 -0.9485 4.9901
C 1.5243 -0.4793 0.2685
H -0.8120 -1.4175 3.8099
H 3.6279 -0.0910 0.5838
C 1.4297 -0.8685 3.0716
H -2.0873 -1.4095 -2.9332
H 0.2512 1.9178 -4.6889
H 3.5326 -0.4348 3.0036
C 2.6926 -0.3455 1.0559
C 0.3371 -0.4464 -1.8834
C -0.8843 -0.7775 -1.2169
C -0.8793 -0.9578 0.1462
H 1.1185 2.0472 -3.1416
C -1.0019 2.1259 -2.9687
O -2.1571 3.0335 -1.3288
C -3.3194 -0.4771 -1.5210
H -3.3987 0.0714 -0.5921
C 0.2895 -0.9971 2.3120
C -2.1429 -0.9237 -1.9684
C 1.3867 -1.0724 4.5591
N -0.8940 2.6975 -1.8352
C 1.4952 -0.3069 -1.1438
O -0.9195 -1.3087 2.8624
H -4.2238 -0.6305 -2.0913
H 0.7259 -0.3513 5.0463
C 0.3000 -0.8096 0.9045
H -1.9748 1.9372 -3.4133

Rotational constants (GHz): 0.318, 0.216, 0.154

O=C=C(CC=O)c1ccco1, C8H6O3:

17
C8H6O3
H -0.0885 -1.4381 1.3005
H 3.2590 -1.3494 -1.4413
C -0.2229 1.1226 -0.2056
H -2.7130 0.0652 -0.6739
O -2.8587 -0.6871 1.1877
C 2.3871 -1.1995 -0.8337
C -2.4087 0.0929 0.3878
C 0.6403 -1.1690 0.5562
O 0.1567 3.0055 -1.7785
C 0.6591 -0.0277 -0.1841
H -1.9032 2.1304 0.6607
H 2.0892 -2.8946 0.4855
C -1.3988 1.1652 0.7362
O 1.7164 -0.0263 -1.0387
H -1.0784 1.0245 1.7685
C -0.0119 2.1168 -1.0524
C 1.7764 -1.9314 0.1249

Rotational constants (GHz): 1.315, 1.007, 0.595